# Conformers, computed (gas phase, atoms numbered as in the SMILES, hydrogens last, machine-learned potential, ±0.4 kJ/mol)

## CN[C@@H](O)C[C@@H]1C[C@@H](N)CCNC[C@H]1CSc1nnon1

conformer  shape                                                                                                                      ΔE (kJ/mol)
1          C1-N2-C3-O4 61°; N2-C3-O4-H27 -173°; N2-C3-C5-C6 -178°; C3-C5-C6-C7 -51°; C7-C8-N9-H34 -178°                               0.00
2          C1-N2-C3-O4 55°; N2-C3-O4-H27 75°; N2-C3-C5-C6 85°; C3-C5-C6-C7 64°; C7-C8-N9-H34 177°                                     4.25
3          C1-N2-C3-O4 -65°; N2-C3-O4-H27 -45°; N2-C3-C5-C6 70°; C3-C5-C6-C7 -98°; C7-C8-N9-H34 175°; hydrogen bond N2-H···N9 2.22 Å  5.69
4          C1-N2-C3-O4 61°; N2-C3-O4-H27 -177°; N2-C3-C5-C6 -179°; C3-C5-C6-C7 -54°; C7-C8-N9-H34 -51°                                6.52
5          C1-N2-C3-O4 167°; N2-C3-O4-H27 50°; N2-C3-C5-C6 -54°; C3-C5-C6-C7 -74°; C7-C8-N9-H34 64°; hydrogen bond O4-H···N9 1.83 Å   7.19

## CN[C@@H](O)C[C@@H]1C[C@@H]2CO[C@@H](C)CCC[C@@H]21

conformer  shape                                                                    ΔE (kJ/mol)
1          C1-N2-C3-O4 56°; N2-C3-O4-H22 78°; N2-C3-C5-C6 66°; C3-C5-C6-C7 178°     0.00
2          C1-N2-C3-O4 75°; N2-C3-O4-H22 45°; N2-C3-C5-C6 72°; C3-C5-C6-C7 -79°     0.00
3          C1-N2-C3-O4 73°; N2-C3-O4-H22 47°; N2-C3-C5-C6 180°; C3-C5-C6-C7 -69°    0.44
4          C1-N2-C3-O4 60°; N2-C3-O4-H22 -168°; N2-C3-C5-C6 179°; C3-C5-C6-C7 -65°  1.10
5          C1-N2-C3-O4 165°; N2-C3-O4-H22 -44°; N2-C3-C5-C6 173°; C3-C5-C6-C7 -75°  1.23

## CN[C@@H](O)C[C@@H]1C[C@@H]2CO[C@@H](C)CCC[C@H]21

conformer  shape                                                                    ΔE (kJ/mol)
1          C1-N2-C3-O4 164°; N2-C3-O4-H22 -40°; N2-C3-C5-C6 169°; C3-C5-C6-C7 174°  0.00
2          C1-N2-C3-O4 73°; N2-C3-O4-H22 48°; N2-C3-C5-C6 66°; C3-C5-C6-C7 163°     1.28
3          C1-N2-C3-O4 74°; N2-C3-O4-H22 47°; N2-C3-C5-C6 179°; C3-C5-C6-C7 -70°    1.46
4          C1-N2-C3-O4 164°; N2-C3-O4-H22 -41°; N2-C3-C5-C6 176°; C3-C5-C6-C7 -67°  2.97
5          C1-N2-C3-O4 164°; N2-C3-O4-H22 -42°; N2-C3-C5-C6 174°; C3-C5-C6-C7 -69°  3.89

## CN[C@@H](O)C[C@H]1C[C@@H]2CO[C@@H](C)CCC[C@@H]12

conformer  shape                                                                    ΔE (kJ/mol)
1          C1-N2-C3-O4 56°; N2-C3-O4-H22 75°; N2-C3-C5-C6 67°; C3-C5-C6-C7 78°      0.00
2          C1-N2-C3-O4 165°; N2-C3-O4-H22 -44°; N2-C3-C5-C6 174°; C3-C5-C6-C7 176°  0.03
3          C1-N2-C3-O4 74°; N2-C3-O4-H22 47°; N2-C3-C5-C6 72°; C3-C5-C6-C7 75°      0.20
4          C1-N2-C3-O4 164°; N2-C3-O4-H22 -41°; N2-C3-C5-C6 173°; C3-C5-C6-C7 82°   1.02
5          C1-N2-C3-O4 165°; N2-C3-O4-H22 -40°; N2-C3-C5-C6 -56°; C3-C5-C6-C7 90°   3.51

## CN[C@@H](O)Cc1c(S)ccc(C(N)=O)c1OC

conformer  shape                                                                                       ΔE (kJ/mol)
1          C1-N2-C3-O4 61°; N2-C3-O4-H23 -164°; N2-C3-C5-C6 -179°; C3-C5-C6-C7 96°; C6-C7-S8-H26 -42°  0.00
2          C1-N2-C3-O4 82°; N2-C3-O4-H23 37°; N2-C3-C5-C6 78°; C3-C5-C6-C7 85°; C6-C7-S8-H26 178°      0.51
3          C1-N2-C3-O4 77°; N2-C3-O4-H23 42°; N2-C3-C5-C6 -57°; C3-C5-C6-C7 -90°; C6-C7-S8-H26 -156°   3.28
4          C1-N2-C3-O4 63°; N2-C3-O4-H23 169°; N2-C3-C5-C6 -49°; C3-C5-C6-C7 92°; C6-C7-S8-H26 -40°    3.62
5          C1-N2-C3-O4 166°; N2-C3-O4-H23 67°; N2-C3-C5-C6 -176°; C3-C5-C6-C7 98°; C6-C7-S8-H26 -175°  8.91

## CN[C@@H](O)Cc1cc(OC)ccc1P(C)C

conformer  shape                                                                                       ΔE (kJ/mol)
1          C1-N2-C3-O4 60°; N2-C3-O4-H22 167°; N2-C3-C5-C6 -58°; C3-C5-C6-C7 92°; C7-C8-O9-C10 -180°   0.00
2          C1-N2-C3-O4 62°; N2-C3-O4-H22 173°; N2-C3-C5-C6 -177°; C3-C5-C6-C7 97°; C7-C8-O9-C10 -180°  5.13
3          C1-N2-C3-O4 162°; N2-C3-O4-H22 -38°; N2-C3-C5-C6 -48°; C3-C5-C6-C7 -63°; C7-C8-O9-C10 1°    6.10
4          C1-N2-C3-O4 62°; N2-C3-O4-H22 -176°; N2-C3-C5-C6 68°; C3-C5-C6-C7 86°; C7-C8-O9-C10 -179°   6.22
5          C1-N2-C3-O4 84°; N2-C3-O4-H22 38°; N2-C3-C5-C6 84°; C3-C5-C6-C7 78°; C7-C8-O9-C10 -1°       9.05